## Calculated heats of reaction (gas phase, 298.15 K, ±3 kJ/mol)

reaction	type	reaction enthalpy (kJ/mol)	ΔG (kJ/mol)
CC(=O)SCc1ccco1 + nitric acid, O[N+](=O)[O-] = CC(=O)SCc1ccc([N+](=O)[O-])o1 + water, O	nitration of the aromatic ring with nitric acid	-108.6	-101.8
CC(=O)SCc1cccs1 + nitric acid, O[N+](=O)[O-] = CC(=O)SCc1ccc([N+](=O)[O-])s1 + water, O	nitration of the aromatic ring with nitric acid	-112.1	-105.8
CC(C)CC(=O)SCS + methane, C = CCC(C)C + O=CSCS	exchange of groups with methane	48.3	38.8
CC(C)CC(=O)SCc1ccccc1 + methane, C = CSC(=O)CC(C)C + toluene, Cc1ccccc1	exchange of groups with methane	14.2	-3.2
CC(C)CSC(=O)CC1CC1 + hydrogen, [H][H] = CCCCC(=O)SCC(C)C	opening of the three-membered ring with hydrogen	-153.6	-120.6
CC(C)CSC(=O)CC1CCC1 + chlorine, ClCl = CC(CCl)CSC(=O)CC1CCC1 + hydrogen chloride, Cl	chlorination of a saturated carbon	-121.6	-119.2
CCC(=O)SCc1ccc(C#N)cc1 + nitric acid, O[N+](=O)[O-] = CCC(=O)SCc1ccc(C#N)c([N+](=O)[O-])c1 + water, O	nitration of the aromatic ring with nitric acid	-97.8	-90.4
CCC(=O)SCc1ccccc1 + nitric acid, O[N+](=O)[O-] = CCC(=O)SCc1cccc([N+](=O)[O-])c1 + water, O	nitration of the aromatic ring with nitric acid	-128.6	-121.6